Deprotonation enthalpies (computed, isolated molecules, 298.15 K, machine-learned potential, ±2 kJ/mol):

COC(=O)C1CCC(NN)(NO)N1:

{"ion_formed": "COC(=O)C1CCC(NN)(NO)[N-]1", "atom": "N", "deprotonation_enthalpy_kj_per_mol": 1515}
{"ion_formed": "COC(=O)[C-]1CCC(NN)(NO)N1", "atom": "C", "deprotonation_enthalpy_kj_per_mol": 1529}
{"ion_formed": "COC(=O)C1CCC(NN)(N[O-])N1", "atom": "O", "deprotonation_enthalpy_kj_per_mol": 1530}
{"ion_formed": "COC(=O)C1CCC([N-]N)(NO)N1", "atom": "N", "deprotonation_enthalpy_kj_per_mol": 1562}
{"ion_formed": "COC(=O)C1CCC([N-]O)(NN)N1", "atom": "N", "deprotonation_enthalpy_kj_per_mol": 1564}

CC(=O)NCC(=O)N(C)C:

{"ion_formed": "CC(=O)[N-]CC(=O)N(C)C", "atom": "N", "deprotonation_enthalpy_kj_per_mol": 1481}
{"ion_formed": "CC(=O)N[CH-]C(=O)N(C)C", "atom": "C", "deprotonation_enthalpy_kj_per_mol": 1519}
{"ion_formed": "[CH2-]C(=O)NCC(=O)N(C)C", "atom": "C", "deprotonation_enthalpy_kj_per_mol": 1556}

Cc1ccc(CC(=O)OO)cc1:

{"ion_formed": "Cc1ccc([CH-]C(=O)OO)cc1", "atom": "C", "deprotonation_enthalpy_kj_per_mol": 1438}
{"ion_formed": "Cc1ccc(CC(=O)O[O-])cc1", "atom": "O", "deprotonation_enthalpy_kj_per_mol": 1465}

COC(=O)COC(=O)C(N)Cl:

{"ion_formed": "COC(=O)[CH-]OC(=O)C(N)Cl", "atom": "C", "deprotonation_enthalpy_kj_per_mol": 1508}
{"ion_formed": "COC(=O)COC(=O)[C-](N)Cl", "atom": "C", "deprotonation_enthalpy_kj_per_mol": 1517}

COC(=O)CCCCS:

{"ion_formed": "COC(=O)CCCC[S-]", "atom": "S", "deprotonation_enthalpy_kj_per_mol": 1467}
{"ion_formed": "COC(=O)[CH-]CCCS", "atom": "C", "deprotonation_enthalpy_kj_per_mol": 1530}

Oc1cccc2ccc(C(F)(F)F)cc12:

{"ion_formed": "[O-]c1cccc2ccc(C(F)(F)F)cc12", "atom": "O", "deprotonation_enthalpy_kj_per_mol": 1399}

C=CS(=O)(=O)CCC#CC:

{"ion_formed": "C=CS(=O)(=O)[CH-]CC#CC", "atom": "C", "deprotonation_enthalpy_kj_per_mol": 1519}

COc1cc2cccc(-c3ccccc3)c2[nH]1:

{"ion_formed": "COc1cc2cccc(-c3ccccc3)c2[n-]1", "atom": "N", "deprotonation_enthalpy_kj_per_mol": 1430}